Calculated conformers (isolated molecules, atoms numbered as in the SMILES, hydrogens last, ±0.004 eV):

C[C@@H]1CC[C@@H]2NC[C@@H](C=O)NC[C@@H]12

conformer	shape	ΔE (eV)
1	C7-C8-C9-O10 129°; hydrogen bond N11-H···O10 2.18 Å	0.000
2	C7-C8-C9-O10 129°; hydrogen bond N11-H···O10 2.18 Å	0.003
3	C7-C8-C9-O10 -13°	0.034
4	C7-C8-C9-O10 132°	0.093
5	C7-C8-C9-O10 -8°	0.111

C[C@@H]1CC[C@@H]2NC[C@H](C=O)NC[C@@H]12

conformer	shape	ΔE (eV)
1	C7-C8-C9-O10 -115°; hydrogen bond N11-H···O10 2.15 Å	0.000
2	C7-C8-C9-O10 9°	0.013
3	C7-C8-C9-O10 81°	0.038
4	C7-C8-C9-O10 76°	0.054
5	C7-C8-C9-O10 18°	0.076

C[C@@H]1CC[C@@H]2NC[C@H](C=O)NC[C@H]12

conformer	shape	ΔE (eV)
1	C7-C8-C9-O10 7°	0.000
2	C7-C8-C9-O10 -133°	0.003
3	C7-C8-C9-O10 -133°	0.036
4	C7-C8-C9-O10 6°	0.074

C[C@@H]1CC[C@@H]2NCC[C@@]2(C(=O)c2ccccc2)C1

conformer	shape	ΔE (eV)
1	C8-C9-C10-O11 -98°; C9-C10-C12-C13 -19°; hydrogen bond N6-H···O11 2.29 Å	0.000
2	C8-C9-C10-O11 -99°; C9-C10-C12-C13 -16°; hydrogen bond N6-H···O11 2.28 Å	0.002
3	C8-C9-C10-O11 -110°; C9-C10-C12-C13 172°; C1 on C2 axial; N6 on C5 equatorial; C8 on C9 equatorial; C10 on C9 axial	0.109

C[C@@H]1CC[C@@H]2NCC[C@]2(C(=O)c2ccccc2)C1

conformer	shape	ΔE (eV)
1	C8-C9-C10-O11 118°; C9-C10-C12-C13 15°; C1 on C2 equatorial; N6 on C5 axial; C8 on C9 equatorial; C10 on C9 axial	0.000
2	C8-C9-C10-O11 114°; C9-C10-C12-C13 23°; C1 on C2 equatorial; N6 on C5 axial; C8 on C9 equatorial; C10 on C9 axial	0.002
3	C8-C9-C10-O11 -112°; C9-C10-C12-C13 -24°; C1 on C2 equatorial; N6 on C5 axial; C8 on C9 equatorial; C10 on C9 axial	0.079
4	C8-C9-C10-O11 108°; C9-C10-C12-C13 -157°	0.143

C[C@@H]1CC[C@H]2NCC[C@@]2(C(=O)c2ccccc2)C1

conformer	shape	ΔE (eV)
1	C8-C9-C10-O11 -7°; C9-C10-C12-C13 19°; C1 on C2 equatorial; N6 on C5 equatorial; C8 on C9 axial; C10 on C9 equatorial	0.000
2	C8-C9-C10-O11 -108°; C9-C10-C12-C13 -17°; C1 on C2 equatorial; N6 on C5 equatorial; C8 on C9 axial; C10 on C9 equatorial	0.001
3	C8-C9-C10-O11 -111°; C9-C10-C12-C13 -20°; C1 on C2 axial; N6 on C5 axial; C8 on C9 equatorial; C10 on C9 axial	0.038